**Conformers of CNc1ccc([C@@H](O)[C@@]23CCCC[C@@H]2NCC3)cc1 (computed, gas phase, atoms numbered as in the SMILES, hydrogens last, machine-learned potential, ±0.4 kJ/mol)**

conformer,shape,energy above the lowest (kJ/mol)
1,C1-N2-C3-C4 162°; C5-C6-C7-O8 -33°; C6-C7-O8-H27 -56°; C6-C7-C9-C10 -68°; C7 on C9 equatorial; C17 on C9 axial; N15 on C14 equatorial,0.0
2,C1-N2-C3-C4 -165°; C5-C6-C7-O8 -32°; C6-C7-O8-H27 147°; C6-C7-C9-C10 59°; hydrogen bond O8-H···N15 1.95 Å,6.0
3,C1-N2-C3-C4 -18°; C5-C6-C7-O8 136°; C6-C7-O8-H27 -50°; C6-C7-C9-C10 56°,8.7
4,C1-N2-C3-C4 164°; C5-C6-C7-O8 147°; C6-C7-O8-H27 -176°; C6-C7-C9-C10 -60°; C7 on C9 axial; C17 on C9 axial; N15 on C14 axial,10.0
5,C1-N2-C3-C4 164°; C5-C6-C7-O8 138°; C6-C7-O8-H27 -44°; C6-C7-C9-C10 165°; C7 on C9 equatorial; C17 on C9 axial; N15 on C14 equatorial,11.0